# Calculated reaction enthalpies from bond strengths (isolated molecules, 298.15 K, bond dissociation enthalpies in kJ/mol, ±2 kJ/mol)

ONC1CCCCN1 + N -> NNC1CCCCN1 + O; broken N-O in ONC1CCCCN1 273.5, N-H in N 448.6; formed N-N in NNC1CCCCN1 276.3, O-H in O 496.4; ΔH 722.1 - 772.7 = -50.6 kJ/mol